Calculated positions (Å) and forces (eV/Å, ±0.009), distorted molecules. Atoms in the order of the SMILES, hydrogens last

# C=CCO[C@H](C=C)C(=O)OC

Energy above the relaxed shape: 1.03 eV

atom  x (Å)  y (Å)  z (Å)  Fx (eV/Å)  Fy (eV/Å)  Fz (eV/Å)
C1    1.35   1.30   -2.68  0.17       -0.94      -1.09
C2    0.03   1.35   -2.34  2.97       1.15       2.51
C3    -0.47  1.79   -0.91  2.78       -2.84      -2.10
O4    -1.27  0.79   -0.34  -0.37      0.51       0.46
C5    -0.60  -0.36  0.04   1.96       0.76       -0.75
C6    -1.47  -1.42  0.33   -5.16      -3.80      0.66
C7    -2.85  -1.32  0.25   2.76       0.32       0.23
C8    0.31   -0.16  1.24   1.32       -1.03      -0.91
O9    0.39   0.83   1.87   -0.22      1.63       1.26
O10   1.14   -1.23  1.43   -0.51      -0.27      0.33
C11   1.96   -1.11  2.61   -1.50      1.67       0.99
H12   2.19   1.47   -1.99  -0.68      0.20       0.17
H13   1.79   0.94   -3.69  -1.35      0.71       1.57
H14   -0.68  1.13   -3.04  -1.88      -0.62      -1.79
H15   0.47   2.01   -0.37  -0.44      0.08       0.47
H16   -1.06  2.62   -1.01  -1.48      2.17       -0.04
H17   0.02   -0.73  -0.78  0.61       0.18       -0.22
H18   -1.08  -2.45  0.58   -0.09      1.61       -0.19
H19   -3.30  -0.40  -0.04  -0.14      0.68       -0.16
H20   -3.54  -2.08  0.50   -0.08      -0.88      0.12
H21   2.52   -1.99  2.76   0.51       -1.40      -0.28
H22   1.34   -0.92  3.55   0.60       -0.18      -1.37
H23   2.63   -0.28  2.47   0.22       0.31       0.11

# N#Cc1ccc(/C=C\[C@H](O)c2ccco2)cc1

Energy above the relaxed shape: 8.54 eV

atom  x (Å)  y (Å)  z (Å)  Fx (eV/Å)  Fy (eV/Å)  Fz (eV/Å)
N1    -2.51  -5.11  1.87   2.49       5.32       -3.09
C2    -2.13  -4.11  1.25   -3.92      -7.98      4.34
C3    -2.04  -2.99  0.47   9.08       0.60       4.28
C4    -0.65  -2.33  0.69   -1.91      -1.32      2.16
C5    -0.42  -1.12  0.17   -4.60      0.07       -3.98
C6    -1.29  -0.53  -0.93  -5.64      -3.47      2.88
C7    -1.24  0.82   -1.55  -2.98      -9.53      -1.67
C8    -0.43  1.59   -1.09  5.43       14.25      1.35
C9    0.03   2.11   0.25   3.56       -5.19      1.01
O10   -0.09  3.42   0.62   -1.46      0.32       -1.84
C11   1.66   1.77   0.34   -4.60      -0.60      -4.19
C12   2.56   1.40   -0.59  1.18       -1.57      -2.58
C13   3.89   1.38   0.16   -16.99     5.76       1.84
C14   3.55   1.80   1.34   -0.57      -0.42      3.02
O15   2.16   1.93   1.49   3.06       1.50       3.97
C16   -2.60  -1.22  -1.09  6.38       -2.72      4.36
C17   -2.85  -2.56  -0.38  0.34       8.09       -5.09
H18   0.06   -2.72  1.54   -1.45      0.37       -1.96
H19   0.46   -0.76  0.02   5.39       2.18       0.70
H20   -1.43  0.76   -2.57  -0.91      0.51       -1.55
H21   -0.35  2.58   -1.77  0.28       -1.96      1.04
H22   -0.45  1.35   0.94   0.39       1.18       0.23
H23   0.22   3.43   1.50   0.42       0.36       1.30
H24   2.32   1.00   -1.70  0.73       1.34       2.91
H25   4.61   1.05   -0.15  14.75      -6.21      -6.10
H26   4.16   1.68   2.20   -0.14      0.56       0.99
H27   -3.13  -0.92  -1.86  -3.11      1.24       -3.22
H28   -3.70  -2.96  -0.56  -5.22      -2.69      -1.11

# CC(C)c1cccnc1N[N+](=O)[O-]

Energy above the relaxed shape: 0.26 eV

atom  x (Å)  y (Å)  z (Å)  Fx (eV/Å)  Fy (eV/Å)  Fz (eV/Å)
C1    0.49   -2.21  -0.42  0.86       -0.91      -1.29
C2    -0.57  -1.16  -0.27  0.84       1.10       0.99
C3    -1.62  -1.27  -1.31  -0.62      -0.12      -1.82
C4    0.08   0.25   -0.27  -1.08      -1.51      0.37
C5    0.77   0.72   -1.38  0.31       -0.19      -0.79
C6    1.24   2.02   -1.39  -0.07      0.02       0.52
C7    1.00   2.82   -0.26  0.13       -0.52      -0.99
N8    0.41   2.37   0.83   -0.51      -0.48      0.23
C9    -0.06  1.10   0.82   1.16       1.22       -0.63
N10   -0.72  0.77   2.00   -1.38      0.55       1.13
N11   -0.09  -0.04  2.92   -0.30      0.17       0.81
O12   0.71   -0.79  2.48   1.16       -1.23      -0.20
O13   -0.44  0.06   4.10   -0.01      0.18       -0.88
H14   1.27   -2.12  0.32   -0.04      -0.11      0.28
H15   0.05   -3.22  -0.40  0.15       0.35       0.23
H16   1.01   -2.15  -1.41  -0.45      0.12       0.57
H17   -0.99  -1.30  0.73   -0.21      0.09       -0.12
H18   -1.16  -1.11  -2.33  -0.53      -0.09      0.95
H19   -2.09  -2.27  -1.35  0.32       0.47       0.21
H20   -2.43  -0.53  -1.19  0.26       -0.16      -0.03
H21   0.93   0.06   -2.25  -0.15      0.50       0.65
H22   1.78   2.40   -2.25  -0.02      0.16       -0.01
H23   1.29   3.85   -0.26  0.24       0.44       0.13
H24   -1.04  1.58   2.52   -0.05      -0.06      -0.33

# O=C(CCO)CC(=O)c1ccc(C(F)(F)F)cc1

Energy above the relaxed shape: 0.45 eV

atom  x (Å)  y (Å)  z (Å)  Fx (eV/Å)  Fy (eV/Å)  Fz (eV/Å)
O1    0.09   1.72   1.81   -2.55      9.23       -3.93
C2    0.37   0.73   2.24   2.21       -8.30      3.60
C3    -0.34  0.13   3.42   0.00       -0.39      0.33
C4    -1.58  0.90   3.82   0.05       -0.09      -0.04
O5    -1.27  2.21   4.27   0.01       0.05       0.00
C6    1.48   -0.11  1.62   0.29       -0.55      -0.04
C7    0.87   -1.17  0.71   0.13       0.12       0.08
O8    0.60   -2.26  1.16   -0.05      -0.08      0.00
C9    0.59   -0.83  -0.71  -0.03      -0.03      -0.02
C10   0.25   -1.87  -1.58  0.01       -0.01      0.03
C11   -0.03  -1.61  -2.91  0.00       0.02       -0.04
C12   0.01   -0.29  -3.37  -0.01      -0.03      0.01
C13   -0.35  -0.01  -4.80  0.01       -0.01      0.03
F14   0.02   -1.00  -5.62  0.01       -0.01      -0.02
F15   0.21   1.12   -5.25  0.01       0.02       -0.01
F16   -1.68  0.14   -4.95  -0.01      0.01       -0.01
C17   0.32   0.75   -2.52  0.01       0.02       -0.02
C18   0.63   0.48   -1.19  -0.02      -0.01      0.03
H19   0.38   0.11   4.25   -0.03      -0.02      0.01
H20   -0.56  -0.92  3.20   -0.03      0.00       0.04
H21   -2.28  0.93   2.98   -0.02      0.01       -0.01
H22   -2.07  0.40   4.65   -0.01      0.01       -0.01
H23   -0.93  2.67   3.50   -0.01      0.03       0.03
H24   2.02   -0.64  2.40   0.03       -0.02      -0.04
H25   2.15   0.55   1.07   0.00       0.03       0.00
H26   0.22   -2.88  -1.19  0.00       0.02       0.00
H27   -0.28  -2.41  -3.59  0.00       0.00       0.01
H28   0.35   1.77   -2.88  0.00       0.00       -0.01
H29   0.86   1.30   -0.52  0.01       0.00       -0.01